**Conformers (calculated, isolated molecules, atoms numbered as in the SMILES, hydrogens last, ±0.4 kJ/mol)**

**O=C/C(=N/O)[C@@H]1CCC[C@@H]2C[C@]21Br**

conformer  shape                                                                                                                                          energy above the lowest (kJ/mol)
1          O1-C2-C3-N4 -176°; C3-N4-O5-H15 179°; C2-C3-C6-C7 -167°; C3 on C6 equatorial; C11 on C10 equatorial; C11 on C12 equatorial; Br13 on C12 axial  0.0
2          O1-C2-C3-N4 -178°; C3-N4-O5-H15 180°; C2-C3-C6-C7 27°                                                                                          7.2
3          O1-C2-C3-N4 -178°; C3-N4-O5-H15 178°; C2-C3-C6-C7 -148°                                                                                        8.9
4          O1-C2-C3-N4 35°; C3-N4-O5-H15 -177°; C2-C3-C6-C7 118°; C3 on C6 equatorial; C11 on C10 equatorial; C11 on C12 equatorial; Br13 on C12 axial    17.9

**O=C/C(=N/O)[C@@H]1CCC[C@H]2C[C@]21Br**

conformer  shape                                                    energy above the lowest (kJ/mol)
1          O1-C2-C3-N4 172°; C3-N4-O5-H15 -179°; C2-C3-C6-C7 68°    0.0
2          O1-C2-C3-N4 -177°; C3-N4-O5-H15 176°; C2-C3-C6-C7 -111°  1.1

**NC/C=C/c1cccc(-c2ccco2)c1**

conformer  shape                                                                        energy above the lowest (kJ/mol)
1          H16-N1-C2-C3 -177°; N1-C2-C3-C4 -125°; C3-C4-C5-C6 9°; C8-C9-C10-C11 1°      0.0
2          H16-N1-C2-C3 66°; N1-C2-C3-C4 -125°; C3-C4-C5-C6 6°; C8-C9-C10-C11 -178°     0.1
3          H16-N1-C2-C3 175°; N1-C2-C3-C4 125°; C3-C4-C5-C6 167°; C8-C9-C10-C11 178°    0.3
4          H16-N1-C2-C3 174°; N1-C2-C3-C4 124°; C3-C4-C5-C6 -165°; C8-C9-C10-C11 -178°  0.3
5          H16-N1-C2-C3 59°; N1-C2-C3-C4 -1°; C3-C4-C5-C6 163°; C8-C9-C10-C11 -171°     1.2

**NC/C=C\c1cccc(-c2ccco2)c1**

conformer  shape                                                                      energy above the lowest (kJ/mol)
1          H16-N1-C2-C3 61°; N1-C2-C3-C4 135°; C3-C4-C5-C6 -144°; C8-C9-C10-C11 173°  0.0
2          H16-N1-C2-C3 74°; N1-C2-C3-C4 99°; C3-C4-C5-C6 148°; C8-C9-C10-C11 -175°   0.4
3          H16-N1-C2-C3 -64°; N1-C2-C3-C4 115°; C3-C4-C5-C6 140°; C8-C9-C10-C11 -3°   0.9
4          H16-N1-C2-C3 -51°; N1-C2-C3-C4 108°; C3-C4-C5-C6 -41°; C8-C9-C10-C11 -1°   2.2
5          H16-N1-C2-C3 65°; N1-C2-C3-C4 108°; C3-C4-C5-C6 -41°; C8-C9-C10-C11 176°   2.3

**CN(C)CC(=O)C(=O)Cc1ccco1**

conformer  shape                                                                                        energy above the lowest (kJ/mol)
1          C1-N2-C4-C5 82°; N2-C4-C5-O6 -111°; C4-C5-C7-O8 42°; C5-C7-C9-C10 65°; C7-C9-C10-C11 -102°   0.0
2          C1-N2-C4-C5 78°; N2-C4-C5-O6 -111°; C4-C5-C7-O8 30°; C5-C7-C9-C10 68°; C7-C9-C10-C11 26°     1.9
3          C1-N2-C4-C5 -166°; N2-C4-C5-O6 -2°; C4-C5-C7-O8 -18°; C5-C7-C9-C10 -73°; C7-C9-C10-C11 95°   5.6
4          C1-N2-C4-C5 -82°; N2-C4-C5-O6 105°; C4-C5-C7-O8 -31°; C5-C7-C9-C10 173°; C7-C9-C10-C11 105°  6.4
5          C1-N2-C4-C5 -166°; N2-C4-C5-O6 -4°; C4-C5-C7-O8 20°; C5-C7-C9-C10 72°; C7-C9-C10-C11 -93°    6.8

**C=C[C@@H](N/C=C/C(=O)OC)c1cccs1**

conformer  shape                                                                                     energy above the lowest (kJ/mol)
1          C1-C2-C3-N4 14°; C2-C3-N4-C5 -165°; C3-N4-C5-C6 11°; C5-C6-C7-O8 0°; C6-C7-O9-C10 -179°   0.0
2          C1-C2-C3-N4 7°; C2-C3-N4-C5 -160°; C3-N4-C5-C6 -155°; C5-C6-C7-O8 0°; C6-C7-O9-C10 179°   2.7
3          C1-C2-C3-N4 123°; C2-C3-N4-C5 -57°; C3-N4-C5-C6 -158°; C5-C6-C7-O8 1°; C6-C7-O9-C10 180°  4.3
4          C1-C2-C3-N4 128°; C2-C3-N4-C5 -78°; C3-N4-C5-C6 11°; C5-C6-C7-O8 179°; C6-C7-O9-C10 180°  5.1
5          C1-C2-C3-N4 126°; C2-C3-N4-C5 61°; C3-N4-C5-C6 14°; C5-C6-C7-O8 0°; C6-C7-O9-C10 180°     5.2